Conformers (computed, gas phase, atoms numbered as in the SMILES, hydrogens last, machine-learned potential, ±0.1 kcal/mol):

CC#CC(=O)Cc1ccc(N)cc1:

conformer,shape,relative energy (kcal/mol)
1,C3-C4-C6-C7 65°; C4-C6-C7-C8 72°; C9-C10-N11-H21 27°,0.00
2,C3-C4-C6-C7 -70°; C4-C6-C7-C8 -70°; C9-C10-N11-H21 -156°,0.02
3,C3-C4-C6-C7 -66°; C4-C6-C7-C8 -73°; C9-C10-N11-H21 -156°,0.02
4,C3-C4-C6-C7 -70°; C4-C6-C7-C8 -71°; C9-C10-N11-H21 156°,0.03
5,C3-C4-C6-C7 -70°; C4-C6-C7-C8 -71°; C9-C10-N11-H21 -156°,0.04

CP(C)c1c(CS)cc(/C=N/O)nc1O:

conformer,shape,relative energy (kcal/mol)
1,C1-P2-C4-C5 127°; C4-C5-C6-S7 -80°; C5-C6-S7-H24 79°; C8-C9-C10-N11 0°; C10-N11-O12-H27 180°,0.00
2,C1-P2-C4-C5 134°; C4-C5-C6-S7 82°; C5-C6-S7-H24 -169°; C8-C9-C10-N11 -1°; C10-N11-O12-H27 -180°,1.21
3,C1-P2-C4-C5 -129°; C4-C5-C6-S7 -82°; C5-C6-S7-H24 77°; C8-C9-C10-N11 180°; C10-N11-O12-H27 -180°,2.37
4,C1-P2-C4-C5 -128°; C4-C5-C6-S7 -177°; C5-C6-S7-H24 67°; C8-C9-C10-N11 -1°; C10-N11-O12-H27 -180°,2.42

COc1nn[nH]c1Sc1nnn[nH]1:

conformer,shape,relative energy (kcal/mol)
1,C1-O2-C3-N4 -8°; N6-C7-S8-C9 -117°; C7-S8-C9-N10 138°,0.00
2,C1-O2-C3-N4 0°; N6-C7-S8-C9 43°; C7-S8-C9-N10 -34°; hydrogen bond N6-H···N10 2.23 Å,1.03
3,C1-O2-C3-N4 1°; N6-C7-S8-C9 1°; C7-S8-C9-N10 -1°; hydrogen bond N6-H···N10 2.03 Å,1.34

18
COc1nn[nH]c1Sc1nnn[nH]1 conformer 1, 0.00 kcal/mol
C 1.6221 1.7033 1.4363
O 0.4864 1.0802 0.8149
C 0.3459 -0.2257 1.0919
N 1.2576 -0.9675 1.7467
N 0.8204 -2.2073 1.8004
N -0.3415 -2.2423 1.1635
C -0.7136 -1.0191 0.7006
S -2.2156 -0.7021 -0.1169
C -1.5973 -0.1979 -1.6727
N -2.0881 -0.5356 -2.8427
N -1.3476 0.1550 -3.7544
N -0.4442 0.8710 -3.1752
N -0.5951 0.6746 -1.8571
H 2.5432 1.2535 1.0755
H 1.5624 1.5902 2.5155
H 1.5662 2.7488 1.1567
H -0.8435 -3.1106 1.0800
H -0.0177 1.1315 -1.1629

18
COc1nn[nH]c1Sc1nnn[nH]1 conformer 2, 1.03 kcal/mol
C 1.8620 -2.4539 -2.0298
O 1.4284 -1.1731 -1.5643
C 0.2559 -1.1843 -0.9257
N -0.4957 -2.2833 -0.7125
N -1.5799 -1.9279 -0.0585
N -1.5363 -0.6114 0.1037
C -0.3877 -0.0861 -0.3944
S 0.0405 1.5948 -0.5009
C -0.4994 2.1383 1.0637
N -1.5392 1.7135 1.7506
N -1.5854 2.4862 2.8710
N -0.6411 3.3571 2.8729
N 0.0616 3.1514 1.7413
H 2.8250 -2.2800 -2.4955
H 1.1541 -2.8554 -2.7515
H 1.9577 -3.1494 -1.1993
H -2.2028 -0.1307 0.6925
H 0.8824 3.6944 1.5368

18
COc1nn[nH]c1Sc1nnn[nH]1 conformer 3, 1.34 kcal/mol
C 2.3565 -0.3700 -2.9655
O 1.5762 0.2654 -1.9502
C 0.9130 -0.5810 -1.1533
N 0.9517 -1.9234 -1.2363
N 0.1798 -2.4239 -0.2958
N -0.3446 -1.4032 0.3766
C 0.0804 -0.2165 -0.1160
S -0.2995 1.4094 0.3841
C -1.3564 1.1262 1.7280
N -1.7892 -0.0093 2.2371
N -2.5990 0.3340 3.2808
N -2.6679 1.6053 3.4140
N -1.8894 2.1311 2.4438
H 2.8207 0.4363 -3.5211
H 1.7204 -0.9669 -3.6155
H 3.1121 -1.0124 -2.5187
H -0.9757 -1.5277 1.1585
H -1.7892 3.1266 2.3495

NC[C@H](CCF)C(F)(F)F:

conformer,shape,relative energy (kcal/mol)
1,H11-N1-C2-C3 70°; N1-C2-C3-C4 47°; C2-C3-C4-C5 54°; C3-C4-C5-F6 56°; C2-C3-C7-F8 -56°,0.00
2,H11-N1-C2-C3 -69°; N1-C2-C3-C4 -66°; C2-C3-C4-C5 153°; C3-C4-C5-F6 -59°; C2-C3-C7-F8 178°,1.33
3,H11-N1-C2-C3 69°; N1-C2-C3-C4 46°; C2-C3-C4-C5 55°; C3-C4-C5-F6 172°; C2-C3-C7-F8 -177°,1.75
4,H11-N1-C2-C3 167°; N1-C2-C3-C4 -157°; C2-C3-C4-C5 173°; C3-C4-C5-F6 -57°; C2-C3-C7-F8 -48°,2.53
5,H11-N1-C2-C3 59°; N1-C2-C3-C4 51°; C2-C3-C4-C5 60°; C3-C4-C5-F6 175°; C2-C3-C7-F8 -55°,2.72

19
NC[C@H](CCF)C(F)(F)F conformer 1, 0.00 kcal/mol
N 0.4404 -1.2633 1.4243
C 0.6139 -1.1882 -0.0243
C -0.2506 -0.0926 -0.6526
C -0.1855 1.2422 0.0887
C 1.2306 1.7322 0.2525
F 1.8486 1.8113 -0.9948
C -1.6870 -0.5396 -0.7926
F -1.7897 -1.6727 -1.4995
F -2.4369 0.3768 -1.4152
F -2.2701 -0.7749 0.3972
H -0.4785 -1.6150 1.6563
H 1.1086 -1.9123 1.8160
H 0.4150 -2.1293 -0.5445
H 1.6544 -0.9344 -0.2222
H 0.0971 0.0528 -1.6766
H -0.6153 1.1360 1.0843
H -0.7651 1.9870 -0.4553
H 1.8187 1.0556 0.8686
H 1.2513 2.7286 0.6898

19
NC[C@H](CCF)C(F)(F)F conformer 2, 1.33 kcal/mol
N 2.0893 0.3283 -1.0384
C 1.0375 -0.6823 -1.0225
C -0.2075 -0.1035 -0.3465
C 0.0471 0.1937 1.1324
C -0.8073 1.3027 1.7000
F -0.5730 2.4743 0.9843
C -1.3716 -1.0443 -0.5437
F -2.4839 -0.6168 0.0708
F -1.6794 -1.1915 -1.8391
F -1.1119 -2.2699 -0.0624
H 1.8468 1.0786 -1.6723
H 2.9541 -0.0707 -1.3746
H 1.3936 -1.5319 -0.4390
H 0.7713 -1.0548 -2.0152
H -0.4802 0.8228 -0.8576
H -0.1024 -0.7084 1.7298
H 1.0924 0.4847 1.2254
H -0.5437 1.4984 2.7383
H -1.8712 1.0905 1.6302

19
NC[C@H](CCF)C(F)(F)F conformer 3, 1.75 kcal/mol
N -0.1304 -1.4123 -1.3408
C -0.4091 -1.2908 0.0861
C 0.2091 -0.0235 0.6875
C -0.0223 1.2333 -0.1496
C -1.4924 1.4600 -0.4080
F -1.6624 2.6946 -1.0171
C 1.6858 -0.2110 0.9541
F 2.2270 0.8627 1.5384
F 2.3852 -0.4392 -0.1701
F 1.9121 -1.2527 1.7662
H 0.8486 -1.6064 -1.5004
H -0.6505 -2.1870 -1.7279
H -0.0868 -2.1514 0.6793
H -1.4899 -1.2169 0.2049
H -0.2290 0.1160 1.6792
H 0.4934 1.1462 -1.1037
H 0.3748 2.0990 0.3785
H -2.0645 1.4738 0.5217
H -1.8987 0.7055 -1.0785

19
NC[C@H](CCF)C(F)(F)F conformer 4, 2.53 kcal/mol
N 2.5020 -0.0701 -0.9000
C 1.5656 -0.1908 0.2114
C 0.1251 0.1078 -0.2145
C -0.7036 0.5380 0.9992
C -2.1063 1.0176 0.7047
F -2.0527 2.0725 -0.1978
C -0.4865 -1.0906 -0.9079
F 0.3265 -1.6063 -1.8436
F -1.6348 -0.7927 -1.5269
F -0.7538 -2.0862 -0.0464
H 3.4510 -0.0615 -0.5540
H 2.4215 -0.8563 -1.5286
H 1.8430 0.5595 0.9506
H 1.5936 -1.1625 0.7192
H 0.1470 0.9118 -0.9502
H -0.1661 1.3547 1.4820
H -0.7625 -0.2796 1.7207
H -2.5758 1.3896 1.6142
H -2.7334 0.2451 0.2680